**Hydrolysis of the C(=O)-N bond with O by substituent, calculated (gas phase, 298.15 K, ±0.03 eV)**

substituent	molecule	product	reaction enthalpy (eV)
tert-butyl	CC(C)(C)CC(=O)NCCl	CC(C)(C)CC(=O)O + NCCl	0.099
amino	NCC(=O)NCCl	NCC(=O)O + NCCl	0.146
phosphono	O=C(CP(=O)(O)O)NCCl	NCCl + O=C(O)CP(=O)(O)O	0.151
formyl	O=CCC(=O)NCCl	NCCl + O=CCC(=O)O	0.170
methylsulfonyl	CS(=O)(=O)CC(=O)NCCl	CS(=O)(=O)CC(=O)O + NCCl	0.202